**Isomers (calculated, gas phase, 298.15 K, ±0.3 kcal/mol)**

C13H18N2O2:

{"isomer": "CO/C(CNC(C)=O)=N/CCc1ccccc1", "relative_enthalpy_kcal_per_mol": 0.0}
{"isomer": "CO/C(CNC(C)=O)=N\\CCc1ccccc1", "relative_enthalpy_kcal_per_mol": 2.2}

C11H21N3O:

{"isomer": "CN(C)[C@H]1C[C@H](C#N)CC[C@H]1COCN", "relative_enthalpy_kcal_per_mol": 4.6}
{"isomer": "CN(C)[C@H]1C[C@@H](C#N)CC[C@@H]1COCN", "relative_enthalpy_kcal_per_mol": 0.0}
{"isomer": "CN(C)[C@H]1C[C@H](C#N)CC[C@@H]1COCN", "relative_enthalpy_kcal_per_mol": 0.1}
{"isomer": "CN(C)[C@H]1C[C@@H](C#N)CC[C@H]1COCN", "relative_enthalpy_kcal_per_mol": 2.3}

C13H11FN2O:

{"isomer": "O/N=C(\\Cc1ccncc1)c1ccc(F)cc1", "relative_enthalpy_kcal_per_mol": 0.0}
{"isomer": "O/N=C(/Cc1ccncc1)c1ccc(F)cc1", "relative_enthalpy_kcal_per_mol": 2.1}